Reaction energies (calculated, gas phase, 298.15 K, ±0.6 kcal/mol)

reaction: type | reaction enthalpy (kcal/mol) | ΔG (kcal/mol)
C1Cc2nn[nH]c2CN1 + chlorine, ClCl ⇌ ClC1NCCc2nn[nH]c21 + hydrogen chloride, Cl: chlorination of a saturated carbon | -31.2 | -31.0
C1Cc2nn[nH]c2CN1 + chlorine, ClCl ⇌ ClC1Cc2nn[nH]c2CN1 + hydrogen chloride, Cl: chlorination of a saturated carbon | -30.4 | -29.8
C1Cc2nnoc2C1 + chlorine, ClCl ⇌ ClC1Cc2nnoc2C1 + hydrogen chloride, Cl: chlorination of a saturated carbon | -28.9 | -28.4